Proton affinities, calculated (isolated molecules, 298.15 K, ±2 kJ/mol):

**C#Cc1ccc2ccc(C#N)cc2n1**

ion formed	atom	proton affinity (kJ/mol)
C#Cc1ccc2ccc(C#N)cc2[nH+]1	N	916
C#Cc1ccc2ccc(C#[NH+])cc2n1	N	818

**CCCC(O)(C#N)S(C)(=O)=O**

ion formed	atom	proton affinity (kJ/mol)
CCCC(O)(C#N)S(C)(=O)=[OH+]	O	778
CCCC(O)(C#[NH+])S(C)(=O)=O	N	771

**COCOC(=O)C(O)Br**

ion formed	atom	proton affinity (kJ/mol)
COCOC(=[OH+])C(O)Br	O	818
C[OH+]COC(=O)C(O)Br	O	779

**C=CC=CC(=O)C1CCC1**

ion formed	atom	proton affinity (kJ/mol)
C=CC=CC(=[OH+])C1CCC1	O	887

**ClC1CCN(Cl)C1**

ion formed	atom	proton affinity (kJ/mol)
ClC1CC[NH+](Cl)C1	N	877

**O=C(NC[N+](=O)[O-])C(CCO)C(F)(F)F**

ion formed	atom	proton affinity (kJ/mol)
O=[N+]([O-])CNC(=[OH+])C(CCO)C(F)(F)F	O	871